## Geometry and vibrations (computed, gas phase, Å, at the energy minimum)

### C[Si](C)(C)c1ccc([N+](=O)[O-])cc1, C9H13NO2Si

26
C[Si](C)(C)c1ccc([N+](=O)[O-])cc1
C 2.3731 -1.6909 0.2015
Si 1.6818 0.0405 0.2507
C 1.9996 0.8228 1.9150
C 2.4421 1.0850 -1.0961
C -0.1776 -0.0308 -0.0279
C -0.9347 1.1498 -0.0370
C -2.3076 1.1353 -0.2402
C -2.9279 -0.0891 -0.4375
N -4.3803 -0.1202 -0.6566
O -4.9040 -1.2106 -0.8308
O -4.9771 0.9466 -0.6522
C -2.2270 -1.2829 -0.4371
C -0.8526 -1.2401 -0.2310
H 2.1917 -2.1688 -0.7622
H 3.4521 -1.6687 0.3606
H 1.9380 -2.3197 0.9794
H 3.0699 0.8900 2.1160
H 1.5413 0.2415 2.7156
H 1.5891 1.8326 1.9604
H 2.0415 2.0996 -1.0808
H 2.2421 0.6634 -2.0815
H 3.5238 1.1536 -0.9709
H -0.4480 2.1049 0.1178
H -2.8951 2.0397 -0.2479
H -2.7519 -2.2116 -0.5960
H -0.3023 -2.1716 -0.2310

Frequencies (harmonic, cm-1): 18, 52, 55, 98, 143, 156, 170, 180, 187, 189, 202, 236, 300, 314, 320, 405, 479, 496, 527, 637, 638, 678, 695, 704, 709, 733, 746, 771, 780, 858, 859, 862, 866, 870, 879, 988, 1000, 1036, 1118, 1123, 1137, 1209, 1289, 1290, 1298, 1301, 1345, 1386, 1411, 1458, 1459, 1461, 1470, 1471, 1478, 1524, 1579, 1633, 1644, 3028, 3028, 3029, 3110, 3111, 3112, 3114, 3116, 3116, 3166, 3183, 3231, 3232
Zero-point energy: 127.9 kcal/mol
Entropy at 298.15 K (vibrations below 60 cm^-1 counted as 60): 505.4 J/(mol K)
Rotational constants (GHz): 1.773, 0.323, 0.299

### Cc1ccc(-c2ccc(CF)cc2)cc1, C14H13F

28
Cc1ccc(-c2ccc(CF)cc2)cc1
C 4.9764 -0.7070 0.6411
C 3.5009 -0.4795 0.4746
C 2.5732 -1.3804 0.9960
C 1.2097 -1.1920 0.8149
C 0.7268 -0.0896 0.1059
C -0.7238 0.1127 -0.0894
C -1.5725 -0.9697 -0.3320
C -2.9365 -0.7845 -0.5190
C -3.4852 0.4924 -0.4589
C -4.9480 0.7222 -0.6966
F -5.6785 -0.4277 -0.4458
C -2.6484 1.5772 -0.2092
C -1.2845 1.3914 -0.0325
C 1.6546 0.8170 -0.4105
C 3.0179 0.6231 -0.2278
H 5.5247 0.2324 0.6040
H 5.1933 -1.1930 1.5908
H 5.3611 -1.3479 -0.1531
H 2.9225 -2.2362 1.5595
H 0.5108 -1.8938 1.2497
H -1.1564 -1.9658 -0.3978
H -3.5788 -1.6319 -0.7084
H -5.1378 1.0011 -1.7339
H -5.3282 1.5079 -0.0443
H -3.0656 2.5742 -0.1398
H -0.6526 2.2417 0.1847
H 1.3072 1.6694 -0.9786
H 3.7176 1.3366 -0.6440

Frequencies (harmonic, cm-1): 5, 20, 53, 67, 75, 153, 179, 238, 269, 316, 369, 399, 410, 417, 453, 507, 546, 573, 641, 653, 682, 726, 736, 807, 817, 837, 852, 853, 860, 963, 970, 986, 990, 1009, 1024, 1039, 1044, 1050, 1064, 1072, 1131, 1134, 1200, 1206, 1242, 1246, 1275, 1291, 1315, 1319, 1338, 1343, 1409, 1418, 1430, 1454, 1497, 1501, 1512, 1540, 1571, 1606, 1627, 1664, 1667, 3038, 3049, 3100, 3105, 3128, 3167, 3170, 3170, 3184, 3188, 3191, 3193, 3211
Zero-point energy: 143.8 kcal/mol
Entropy at 298.15 K (vibrations below 60 cm^-1 counted as 60): 485.2 J/(mol K)
Rotational constants (GHz): 2.519, 0.231, 0.215